# Conformers (calculated, gas phase, atoms numbered as in the SMILES, hydrogens last, machine-learned potential, ±0.1 kcal/mol)

## FC(F)(F)N1COCc2ncccc21

{"conformer": "1", "shape": "F1-C2-N5-C6 -49°", "delta_e_kcal_per_mol": 0.00}
{"conformer": "2", "shape": "F1-C2-N5-C6 153°", "delta_e_kcal_per_mol": 2.17}

## FC(F)(F)N1N[C@@H](Oc2[nH]nc3c2CCCCNC3)[C@@H]2NCC[C@@H]21

{"conformer": "1", "shape": "F1-C2-N5-N6 60°; N6-C7-O8-C9 -70°; C7-O8-C9-N10 102°", "delta_e_kcal_per_mol": 0.00}
{"conformer": "2", "shape": "F1-C2-N5-N6 -65°; N6-C7-O8-C9 -85°; C7-O8-C9-N10 -98°", "delta_e_kcal_per_mol": 2.67}
{"conformer": "3", "shape": "F1-C2-N5-N6 -179°; N6-C7-O8-C9 -72°; C7-O8-C9-N10 74°", "delta_e_kcal_per_mol": 3.57}
{"conformer": "4", "shape": "F1-C2-N5-N6 178°; N6-C7-O8-C9 174°; C7-O8-C9-N10 63°", "delta_e_kcal_per_mol": 3.71}
{"conformer": "5", "shape": "F1-C2-N5-N6 -64°; N6-C7-O8-C9 -81°; C7-O8-C9-N10 -86°", "delta_e_kcal_per_mol": 4.77}

## FC(F)(F)N1N[C@@H](Oc2[nH]nc3c2CCCCNC3)[C@H]2NCC[C@H]21

{"conformer": "1", "shape": "F1-C2-N5-N6 60°; N6-C7-O8-C9 -78°; C7-O8-C9-N10 36°", "delta_e_kcal_per_mol": 0.00}
{"conformer": "2", "shape": "F1-C2-N5-N6 -61°; N6-C7-O8-C9 -77°; C7-O8-C9-N10 37°", "delta_e_kcal_per_mol": 0.06}
{"conformer": "3", "shape": "F1-C2-N5-N6 179°; N6-C7-O8-C9 -94°; C7-O8-C9-N10 -151°", "delta_e_kcal_per_mol": 0.64}
{"conformer": "4", "shape": "F1-C2-N5-N6 61°; N6-C7-O8-C9 171°; C7-O8-C9-N10 -120°", "delta_e_kcal_per_mol": 2.54}
{"conformer": "5", "shape": "F1-C2-N5-N6 -59°; N6-C7-O8-C9 -164°; C7-O8-C9-N10 -171°", "delta_e_kcal_per_mol": 2.97}

## FC(F)(F)N[C@@]1(F)CCCSC1

{"conformer": "1", "shape": "F1-C2-N5-C6 163°; C2-N5-C6-F7 -72°; N5 on C6 equatorial; F7 on C6 axial", "delta_e_kcal_per_mol": 0.00}
{"conformer": "2", "shape": "F1-C2-N5-C6 -163°; C2-N5-C6-F7 71°; N5 on C6 equatorial; F7 on C6 axial", "delta_e_kcal_per_mol": 0.09}
{"conformer": "3", "shape": "F1-C2-N5-C6 -173°; C2-N5-C6-F7 -156°; N5 on C6 equatorial; F7 on C6 axial", "delta_e_kcal_per_mol": 3.33}
{"conformer": "4", "shape": "F1-C2-N5-C6 -162°; C2-N5-C6-F7 70°", "delta_e_kcal_per_mol": 3.94}
{"conformer": "5", "shape": "F1-C2-N5-C6 39°; C2-N5-C6-F7 -70°", "delta_e_kcal_per_mol": 4.49}

## FC(F)(F)NC[C@@H]1CC[C@@H]2CCC[C@H]21

{"conformer": "1", "shape": "F1-C2-N5-C6 -62°; C2-N5-C6-C7 -177°; N5-C6-C7-C8 -176°", "delta_e_kcal_per_mol": 0.00}
{"conformer": "2", "shape": "F1-C2-N5-C6 176°; C2-N5-C6-C7 176°; N5-C6-C7-C8 -62°", "delta_e_kcal_per_mol": 0.56}
{"conformer": "3", "shape": "F1-C2-N5-C6 60°; C2-N5-C6-C7 79°; N5-C6-C7-C8 175°", "delta_e_kcal_per_mol": 0.72}
{"conformer": "4", "shape": "F1-C2-N5-C6 -54°; C2-N5-C6-C7 -167°; N5-C6-C7-C8 63°", "delta_e_kcal_per_mol": 0.79}
{"conformer": "5", "shape": "F1-C2-N5-C6 -174°; C2-N5-C6-C7 -68°; N5-C6-C7-C8 -57°", "delta_e_kcal_per_mol": 1.13}

## FC(F)(F)NC[C@@H]1CC[C@H]2CCC[C@@H]21

{"conformer": "1", "shape": "F1-C2-N5-C6 178°; C2-N5-C6-C7 -178°; N5-C6-C7-C8 -168°", "delta_e_kcal_per_mol": 0.00}
{"conformer": "2", "shape": "F1-C2-N5-C6 176°; C2-N5-C6-C7 177°; N5-C6-C7-C8 -61°", "delta_e_kcal_per_mol": 0.41}
{"conformer": "3", "shape": "F1-C2-N5-C6 -56°; C2-N5-C6-C7 89°; N5-C6-C7-C8 -173°", "delta_e_kcal_per_mol": 0.72}
{"conformer": "4", "shape": "F1-C2-N5-C6 175°; C2-N5-C6-C7 173°; N5-C6-C7-C8 60°", "delta_e_kcal_per_mol": 1.48}
{"conformer": "5", "shape": "F1-C2-N5-C6 69°; C2-N5-C6-C7 -68°; N5-C6-C7-C8 -59°", "delta_e_kcal_per_mol": 1.51}